# Geometry (calculated, isolated molecules, Å, at the energy minimum)

## C#CCCN(C)C(=O)C[S@@](C)=O, C8H13NO2S

25
C8H13NO2S
H 0.7139 -2.4677 -0.2972
H -3.0834 -2.7965 -1.1438
C 2.4991 1.2846 -0.1448
C 0.0470 1.4247 -0.5185
C -0.0981 -0.7707 0.6533
H 1.2867 2.8337 0.5610
O -1.5771 -0.5573 -2.2422
H -1.3095 0.5786 2.4145
C 3.4100 0.5098 0.0065
N -0.2858 0.5711 0.6040
C 0.3227 -1.4997 -0.6048
C -2.2110 -2.4936 -0.5710
H -1.1787 2.1562 1.6016
H -1.7760 -3.3443 -0.0509
O -0.3078 -1.4197 1.6713
H -0.7620 2.1450 -0.6442
H -2.4700 -1.7092 0.1362
H 0.2161 1.4601 2.4554
C 1.3615 2.1853 -0.3135
H 0.0705 0.8389 -1.4296
C -0.6584 1.2317 1.8435
H 4.2226 -0.1593 0.1450
H 1.5276 2.8321 -1.1758
H 1.0758 -0.9806 -1.1929
S -1.0357 -1.8533 -1.7630

Rotational constants (GHz): 1.179, 0.568, 0.523

## CN(C)[C@@H]1CNCC[C@@]2(SC3CCCC3)CCCCN[C@@H]12, C17H33N3S

54
C17H33N3S
H -0.3329 2.4798 -3.6664
H -2.0927 -0.9583 -1.7445
C -0.8310 -0.8776 -0.0276
C -1.4901 -1.6661 -1.1727
S 0.1907 -2.1087 0.8954
H -1.7950 2.2694 0.3828
H 2.1455 -0.0883 1.1963
H 1.5978 -3.1900 2.8244
H -3.8357 -0.7523 -0.0227
H -2.2007 -1.2316 1.5890
H 2.4478 -0.8744 -2.5017
C 3.0616 -0.8844 3.0288
C 0.7193 -1.2521 2.4021
C 1.5724 -1.1367 -1.9050
C -0.1514 3.1827 -2.8546
H 3.7650 -0.1406 3.4002
H -2.2573 2.8671 -1.2001
H 1.8628 -1.9820 -1.2775
H 3.0125 -2.3891 4.6352
H 0.9220 -2.2310 -3.6141
H -0.1469 -0.7480 2.8276
H -1.2426 -2.9236 -2.8620
C -0.7100 1.4011 -1.2947
C 2.3641 -1.6710 4.1350
H 1.9756 -0.9840 4.8911
H 0.6564 3.8510 -3.1520
H 3.6153 -1.5747 2.3889
H -1.5277 0.3801 1.5830
H 1.5761 0.8654 -1.5768
H -1.0153 0.9375 -2.2348
H 0.4103 -2.6974 4.0265
H 0.0011 -0.7617 -3.3516
C -1.9841 1.9628 -0.6544
C -1.9402 -0.3962 0.9366
H 1.6265 0.6953 2.6936
N 1.3299 0.0292 -1.0614
H -1.0553 3.7953 -2.7196
C 1.2122 -2.3351 3.3861
H -2.1891 -2.3689 -0.7108
C 1.9021 -0.2619 2.2434
H 0.8936 2.8300 0.2969
C -3.2547 0.0986 0.3361
C 0.4610 -1.6123 -2.8396
H 0.2663 0.8272 0.5052
C -0.5927 -2.4463 -2.1248
H -3.8205 0.5456 1.1644
H -0.2542 4.0420 -0.3087
C 0.5771 3.3798 -0.5878
N 0.2450 2.4596 -1.6626
C 0.0376 0.3332 -0.4494
H 1.4086 4.0069 -0.9076
H -3.9549 1.5322 -0.9163
H -0.0890 -3.2548 -1.5886
N -3.0925 1.0271 -0.7780

Rotational constants (GHz): 0.388, 0.214, 0.202

## CN(C)[C@@H]1CNCC[C@]2(SC3CCCC3)CCCCN[C@@H]12, C17H33N3S

54
C17H33N3S
C -2.8976 -0.7525 2.9053
H -1.9366 -0.7790 0.3507
H -2.6597 1.3079 0.8423
H -3.4027 -1.3806 3.6379
H 4.1457 3.6342 -1.3223
N -1.4663 -0.9800 2.9968
C 2.2473 2.5748 -1.3750
H 4.2718 0.9109 -0.4567
H -1.3486 1.5406 2.9391
C -1.0284 -2.1103 -2.2617
H -2.7610 -1.9464 -0.9753
C 2.3243 1.0354 -1.3731
H 4.0406 1.4787 -3.4451
H 3.3758 3.7085 -2.8935
C -1.1542 2.0354 -0.3492
H 1.8620 0.6438 -2.2796
H -1.5121 -1.3777 5.0388
N -1.7970 1.8262 0.9382
H 0.8014 -2.1924 -1.1370
C 0.1886 -1.4358 -1.6239
C 3.5585 3.0605 -2.0386
C -0.9349 1.2655 1.9669
H 2.1776 2.9338 -0.3487
H -3.2653 -1.0317 1.9188
C -0.8778 0.8051 -1.2116
H -2.6060 -3.4874 -1.7624
H -1.1746 0.3184 4.6756
H -3.1856 0.2906 3.1037
H -0.2185 2.5575 -0.1484
C -0.6774 -0.2605 1.9798
H -1.8371 0.3871 -1.5370
H -2.1819 -3.7611 0.5761
H -0.6419 -2.9136 -2.8932
H 0.7895 -1.0060 -2.4275
H -1.7774 2.7172 -0.9325
H -0.3698 1.1350 -2.1237
H -1.5454 -1.4207 -2.9324
H 4.0277 -0.2876 -1.7289
N -0.6019 -2.3620 0.7849
H 0.3638 -0.4237 2.2693
H 1.3606 2.9269 -1.9004
H 0.0717 -0.9146 4.4043
C -2.0308 -2.7018 -1.2691
C 4.3195 1.7845 -2.4346
C 3.8232 0.7416 -1.4397
C -0.8867 -0.9475 0.6189
H -0.7264 -4.1211 -0.3404
H -0.7635 -2.5674 1.7625
C -0.9969 -0.7146 4.3446
C -1.3880 -3.3077 -0.0281
H 0.0213 1.7791 1.8822
S 1.5635 0.2079 0.0490
C -0.0826 -0.3400 -0.5787
H 5.4000 1.9169 -2.4176

Rotational constants (GHz): 0.432, 0.202, 0.172

## CC(=O)c1cccc(NC(=O)CCN)c1, C11H14N2O2

29
C11H14N2O2
H -1.9219 2.4284 -4.1066
H 2.0428 -1.1900 3.9673
H 2.2930 2.5744 -1.9614
H 2.4235 1.4499 0.2343
H -1.3827 -0.3755 -0.5235
O 2.4675 0.4921 2.2073
H 0.3462 2.2394 -3.4324
H 1.0292 -2.9009 2.3532
C 0.3894 1.7396 -2.4760
H -1.1283 1.0625 -4.8784
N -0.9124 -2.2204 2.6412
H 0.4521 -0.4636 4.0885
C 1.4862 1.9284 -1.6452
C 1.1072 -1.0439 3.4326
C 1.4501 -0.1778 2.2294
C -1.8572 0.6521 -2.9016
C -0.6473 0.9027 -2.0612
C 1.5726 1.3006 -0.4081
H -1.5135 -1.8975 3.3887
C 0.4605 -2.3915 3.1317
N 0.5235 -0.2203 1.2299
H -0.2725 -0.8260 1.4146
H -2.8986 1.0672 -4.7036
C 0.5330 0.4611 0.0066
O -2.7360 -0.0946 -2.5179
H -1.2898 -3.1017 2.3209
H 0.5126 -3.0120 4.0301
C -0.5684 0.2703 -0.8250
C -1.9609 1.3470 -4.2353

Rotational constants (GHz): 1.081, 0.313, 0.246

## CN(CCF)C(=O)CBr, C5H9BrFNO

18
C5H9BrFNO
H -2.4326 -0.6468 0.6301
H 1.5393 1.5207 -0.0743
C -2.1760 0.3739 0.8923
C 1.4138 0.4631 -0.3005
O -0.8016 1.9664 -0.2011
F 1.3084 -1.0607 -2.1087
H -2.9536 1.0626 0.5899
H 2.3263 0.6714 -2.2382
C 0.0946 -1.3916 0.7317
C -0.8713 0.8494 0.2911
H -0.5639 -1.4939 1.5892
Br -2.1021 0.4480 2.8346
H -0.2453 -2.0338 -0.0811
C 1.4041 0.2935 -1.7990
H 1.0844 -1.7244 1.0330
H 0.5474 0.7988 -2.2393
N 0.1851 -0.0000 0.3207
H 2.2429 -0.0966 0.1297

Rotational constants (GHz): 2.760, 0.483, 0.447

## CCC[C@@](N)(C#N)CCl, C6H11ClN2

20
C6H11ClN2
C -0.9167 1.5237 0.8657
C 0.5613 -0.2590 0.0572
H -0.9365 -1.0799 1.3632
H 1.3495 1.6639 -1.6495
C 0.5037 -2.6188 0.9219
H 1.1133 -2.9663 0.0877
Cl 0.0581 3.5841 -1.2725
C -0.2016 1.0143 -0.3332
H 1.1729 -2.3763 1.7472
C 0.8212 2.0512 -0.7836
H -1.5491 1.5906 -1.7420
H 1.5156 2.2803 0.0189
H -1.0074 -1.6925 -0.2826
H -1.8313 0.0984 -1.1499
C -0.3250 -1.4070 0.5199
H 1.2687 -0.0075 0.8511
H -0.1329 -3.4429 1.2380
N -1.4975 1.8772 1.8019
N -1.1007 0.7340 -1.4401
H 1.1343 -0.5675 -0.8195

Rotational constants (GHz): 2.476, 0.732, 0.655